# Computed conformers of O=C(/C=C\c1ccc(F)cc1)CCl (isolated molecules, atoms numbered as in the SMILES, hydrogens last, from a machine-learned potential, ±0.1 kcal/mol)

conformer  shape                                                       ΔE (kcal/mol)
1          O1-C2-C3-C4 -12°; C3-C4-C5-C6 -172°; O1-C2-C12-Cl13 128°    0.00
2          O1-C2-C3-C4 3°; C3-C4-C5-C6 175°; O1-C2-C12-Cl13 121°       0.01
3          O1-C2-C3-C4 130°; C3-C4-C5-C6 -32°; O1-C2-C12-Cl13 -29°     0.53
4          O1-C2-C3-C4 -143°; C3-C4-C5-C6 -131°; O1-C2-C12-Cl13 -129°  0.66